## Geometry, calculated (gas phase, Å, at the energy minimum)

16
C7H7NO
H 3.2762 -1.1312 -1.7829
H 0.7950 -2.3008 -1.7953
C -1.1028 -0.7804 -0.1804
C 2.2732 0.3109 -0.5052
H -0.5309 1.5623 1.2199
H -1.5373 -1.6605 -0.6373
C -1.5535 1.2029 1.2978
C -1.9077 -0.0181 0.5868
N -2.4558 1.8034 1.9821
H -2.9395 -0.3209 0.7075
H 2.9644 1.0769 -0.2069
H -2.0637 2.6350 2.4187
C 1.0969 -1.4020 -1.2869
O 1.0079 0.4362 -0.0258
C 0.2904 -0.6200 -0.5100
C 2.3871 -0.7938 -1.2820
SMILES: N=C/C=C\c1ccco1

16
C7H7NS
H 3.5566 -3.3518 -0.2275
H 1.2690 0.3523 -1.0881
C -0.9745 1.7725 -0.5015
H -0.4093 2.3119 -1.2472
C 0.6499 -0.1433 -0.3469
C 1.0551 -1.3271 0.1461
H -2.6951 3.1369 -0.2267
H 0.4774 -1.8677 0.8864
C -2.2042 2.2164 0.0467
C 2.2944 -1.9461 -0.2881
H 2.8705 -1.3913 -1.0340
S -1.6861 -0.0205 1.1753
H -3.6135 1.4228 1.5383
N 2.6704 -3.0728 0.1868
C -0.5575 0.5670 0.0111
C -2.7032 1.3408 0.9692
SMILES: N=C/C=C/c1cccs1

18
C8H8N2
C 0.4792 -0.2766 0.4264
H -3.1868 -0.5750 -1.4105
C 1.3553 0.7991 0.2610
C 0.8929 -1.3009 1.2772
C 2.1272 -1.2110 1.9089
C 2.5655 0.7947 0.9363
N -3.1448 1.2236 -2.4699
H -4.0630 0.9359 -2.8004
C -0.8214 -0.3693 -0.2369
C -1.3523 0.5378 -1.0716
H -1.3955 -1.2642 -0.0185
H 2.4573 -2.0002 2.5718
C -2.6616 0.3460 -1.6761
N 2.9660 -0.1860 1.7539
H 3.2538 1.6214 0.8183
H 1.1082 1.6324 -0.3805
H 0.2596 -2.1609 1.4470
H -0.8397 1.4532 -1.3365
SMILES: N=C/C=C/c1ccncc1